Calculated conformers (isolated molecules, atoms numbered as in the SMILES, hydrogens last, from a machine-learned potential, ±0.4 kJ/mol)

CC(=O)C/C=C/C=C\N:

| conformer | shape | relative energy (kJ/mol) |
| --- | --- | --- |
| 1 | C1-C2-C4-C5 81°; C2-C4-C5-C6 -115°; C5-C6-C7-C8 178°; C7-C8-N9-H19 -23° | 0.0 |
| 2 | C1-C2-C4-C5 81°; C2-C4-C5-C6 -114°; C5-C6-C7-C8 179°; C7-C8-N9-H19 22° | 0.4 |
| 3 | C1-C2-C4-C5 -170°; C2-C4-C5-C6 127°; C5-C6-C7-C8 178°; C7-C8-N9-H19 -23° | 1.9 |
| 4 | C1-C2-C4-C5 49°; C2-C4-C5-C6 107°; C5-C6-C7-C8 180°; C7-C8-N9-H19 154° | 1.9 |
| 5 | C1-C2-C4-C5 67°; C2-C4-C5-C6 99°; C5-C6-C7-C8 178°; C7-C8-N9-H19 -23° | 2.0 |

CC(=O)C/C=C\C=C/N:

| conformer | shape | relative energy (kJ/mol) |
| --- | --- | --- |
| 1 | C1-C2-C4-C5 180°; C2-C4-C5-C6 114°; C5-C6-C7-C8 -52°; C7-C8-N9-H19 -152° | 0.0 |
| 2 | C1-C2-C4-C5 80°; C2-C4-C5-C6 -102°; C5-C6-C7-C8 -180°; C7-C8-N9-H19 156° | 4.8 |
| 3 | C1-C2-C4-C5 80°; C2-C4-C5-C6 -103°; C5-C6-C7-C8 178°; C7-C8-N9-H19 -21° | 4.9 |
| 4 | C1-C2-C4-C5 159°; C2-C4-C5-C6 116°; C5-C6-C7-C8 -58°; C7-C8-N9-H19 9°; hydrogen bond N9-H···O3 2.14 Å | 6.4 |
| 5 | C1-C2-C4-C5 61°; C2-C4-C5-C6 77°; C5-C6-C7-C8 175°; C7-C8-N9-H19 -158° | 6.7 |

O/N=C/[C@@]1(O)[C@H]2CCC[C@]21C(F)F:

| conformer | shape | relative energy (kJ/mol) |
| --- | --- | --- |
| 1 | H14-O1-N2-C3 -179°; N2-C3-C4-O5 94°; C3-C4-O5-H16 -60°; C9-C10-C11-F12 -54° | 0.0 |
| 2 | H14-O1-N2-C3 179°; N2-C3-C4-O5 -97°; C3-C4-O5-H16 65°; C9-C10-C11-F12 -58° | 0.6 |
| 3 | H14-O1-N2-C3 179°; N2-C3-C4-O5 5°; C3-C4-O5-H16 -14°; C9-C10-C11-F12 61°; hydrogen bond O5-H···N2 2.08 Å | 1.0 |

CC(=O)OC[SiH2]S(C)(=O)=O:

| conformer | shape | relative energy (kJ/mol) |
| --- | --- | --- |
| 1 | C1-C2-O4-C5 -179°; C2-O4-C5-Si6 9°; O4-C5-Si6-S7 63°; C5-Si6-S7-C8 -123° | 0.0 |
| 2 | C1-C2-O4-C5 -174°; C2-O4-C5-Si6 91°; O4-C5-Si6-S7 -46°; C5-Si6-S7-C8 -69° | 4.2 |
| 3 | C1-C2-O4-C5 -179°; C2-O4-C5-Si6 -81°; O4-C5-Si6-S7 -75°; C5-Si6-S7-C8 68° | 11.7 |
| 4 | C1-C2-O4-C5 -179°; C2-O4-C5-Si6 -176°; O4-C5-Si6-S7 -64°; C5-Si6-S7-C8 70° | 12.8 |
| 5 | C1-C2-O4-C5 -178°; C2-O4-C5-Si6 70°; O4-C5-Si6-S7 71°; C5-Si6-S7-C8 172° | 13.3 |

c1ccc(OCOCc2ccco2)cc1:

| conformer | shape | relative energy (kJ/mol) |
| --- | --- | --- |
| 1 | C3-C4-O5-C6 -171°; C4-O5-C6-O7 -72°; O5-C6-O7-C8 -62°; C6-O7-C8-C9 -65°; O7-C8-C9-C10 109° | 0.0 |
| 2 | C3-C4-O5-C6 172°; C4-O5-C6-O7 69°; O5-C6-O7-C8 58°; C6-O7-C8-C9 -92°; O7-C8-C9-C10 108° | 3.0 |
| 3 | C3-C4-O5-C6 -167°; C4-O5-C6-O7 -75°; O5-C6-O7-C8 -65°; C6-O7-C8-C9 -69°; O7-C8-C9-C10 -86° | 3.5 |
| 4 | C3-C4-O5-C6 -13°; C4-O5-C6-O7 74°; O5-C6-O7-C8 65°; C6-O7-C8-C9 178°; O7-C8-C9-C10 1° | 6.9 |

CC(C)N1CC[C@@H](C)CC1=O:

| conformer | shape | relative energy (kJ/mol) |
| --- | --- | --- |
| 1 | C1-C2-N4-C5 -81° | 0.0 |
| 2 | C1-C2-N4-C5 50° | 3.9 |
| 3 | C1-C2-N4-C5 104° | 4.9 |
| 4 | C1-C2-N4-C5 131° | 7.8 |
| 5 | C1-C2-N4-C5 64° | 10.2 |